**Acidities, computed (isolated molecules, 298.15 K, ±1.8 kJ/mol)**

**O=C(CF)NCCO**

ion formed: atom, deprotonation enthalpy (kJ/mol)
O=C(CF)[N-]CCO: N, 1456.3
O=C(CF)NCC[O-]: O, 1513.3
O=C([CH-]F)NCCO: C, 1528.8

**O=C(CF)NCF**

O=C(CF)[N-]CF: N, 1463.9
O=C([CH-]F)NCF: C, 1539.0

**O=C(CF)NC[N+](=O)[O-]**

O=C(CF)[N-]C[N+](=O)[O-]: N, 1427.4
O=C(CF)N[CH-][N+](=O)[O-]: C, 1432.9
O=C([CH-]F)NC[N+](=O)[O-]: C, 1512.2

**O=C(CO)NCBr**

O=C(C[O-])NCBr: O, 1466.0

**O=C(CO)NCF**

O=C(CO)[N-]CF: N, 1439.6
O=C(C[O-])NCF: O, 1481.9
O=C([CH-]O)NCF: C, 1534.5

**O=C(CO)NCS**

O=C(CO)NC[S-]: S, 1414.5
O=C(CO)[N-]CS: N, 1432.7
O=C(C[O-])NCS: O, 1486.0
O=C([CH-]O)NCS: C, 1533.6

**O=C(CS)NCBr**

O=C(C[S-])NCBr: S, 1396.7
O=C([CH-]S)NCBr: C, 1459.9